Computed conformers of C1CC[C@@H]2CCO[C@@H]2CC1 (gas phase, atoms numbered as in the SMILES, hydrogens last, ±0.004 eV)

conformer,shape,relative energy (eV)
1,differs in other angles,0.000
2,differs in other angles,0.015
3,differs in other angles,0.045
4,differs in other angles,0.115